Computed enthalpies of isomers (gas phase, 298.15 K)

C21H31NS (±4 kJ/mol):

isomer: relative enthalpy (kJ/mol)
c1cc(CC[C@@H]2CCCS2)cc(C[C@]23CCCC[C@H]2CCN3)c1: 0
c1cncc(CC[C@@H]2CC[C@@H]3CCCC[C@@H]4CCSC[C@]43C2)c1: 23

C7H16N2O2S (±0.9 kJ/mol):

CC(C)[C@@H](N)C(=O)NC[S@](C)=O: 0
CC(C)[C@@H](N)C(=O)NC[S@@](C)=O: 1

C7H13NOS (±0.8 kJ/mol):

CS[C@@H]1CC[C@H](C(N)=O)C1: 0
CS[C@@H]1CC[C@@H](C(N)=O)C1: 3